Conformers, calculated (isolated molecules, atoms numbered as in the SMILES, hydrogens last, ±0.1 kcal/mol)

C#C/C=C/[C@@H](OC=C)c1ccc(OC)cc1:

conformer	shape	ΔE (kcal/mol)
1	C3-C4-C5-O6 0°; C4-C5-O6-C7 -164°; C5-O6-C7-C8 -2°; C4-C5-C9-C10 -76°; C11-C12-O13-C14 179°	0.00
2	C3-C4-C5-O6 -1°; C4-C5-O6-C7 -164°; C5-O6-C7-C8 -2°; C4-C5-C9-C10 102°; C11-C12-O13-C14 180°	0.03
3	C3-C4-C5-O6 123°; C4-C5-O6-C7 -165°; C5-O6-C7-C8 -3°; C4-C5-C9-C10 92°; C11-C12-O13-C14 0°	0.38
4	C3-C4-C5-O6 -6°; C4-C5-O6-C7 -82°; C5-O6-C7-C8 7°; C4-C5-C9-C10 126°; C11-C12-O13-C14 0°	0.62
5	C3-C4-C5-O6 -7°; C4-C5-O6-C7 -82°; C5-O6-C7-C8 8°; C4-C5-C9-C10 -38°; C11-C12-O13-C14 0°	0.68

C#C/C=C/[C@@H](OC=C)c1ccncc1:

conformer	shape	ΔE (kcal/mol)
1	C3-C4-C5-O6 0°; C4-C5-O6-C7 -165°; C5-O6-C7-C8 -3°; C4-C5-C9-C10 94°	0.00
2	C3-C4-C5-O6 -128°; C4-C5-O6-C7 -162°; C5-O6-C7-C8 -4°; C4-C5-C9-C10 91°	0.07
3	C3-C4-C5-O6 132°; C4-C5-O6-C7 -76°; C5-O6-C7-C8 0°; C4-C5-C9-C10 62°	0.72
4	C3-C4-C5-O6 132°; C4-C5-O6-C7 -77°; C5-O6-C7-C8 1°; C4-C5-C9-C10 -129°	0.75
5	C3-C4-C5-O6 -1°; C4-C5-O6-C7 -170°; C5-O6-C7-C8 -169°; C4-C5-C9-C10 92°	1.36

C#C/C=C\[C@@H](OC=C)c1ccncc1:

conformer	shape	ΔE (kcal/mol)
1	C3-C4-C5-O6 136°; C4-C5-O6-C7 -76°; C5-O6-C7-C8 -1°; C4-C5-C9-C10 69°	0.00
2	C3-C4-C5-O6 138°; C4-C5-O6-C7 -164°; C5-O6-C7-C8 -4°; C4-C5-C9-C10 83°	0.21
3	C3-C4-C5-O6 129°; C4-C5-O6-C7 -70°; C5-O6-C7-C8 174°; C4-C5-C9-C10 -110°	1.53
4	C3-C4-C5-O6 137°; C4-C5-O6-C7 -166°; C5-O6-C7-C8 -172°; C4-C5-C9-C10 80°	1.66

C#C/C=C\COC=C:

conformer	shape	ΔE (kcal/mol)
1	C3-C4-C5-O6 -136°; C4-C5-O6-C7 76°; C5-O6-C7-C8 1°	0.00
2	C3-C4-C5-O6 141°; C4-C5-O6-C7 180°; C5-O6-C7-C8 0°	0.01
3	C3-C4-C5-O6 -121°; C4-C5-O6-C7 72°; C5-O6-C7-C8 -171°	1.60
4	C3-C4-C5-O6 -138°; C4-C5-O6-C7 -173°; C5-O6-C7-C8 -170°	2.41

C#CC[C@@H](/C=C/Br)OC=C:

conformer	shape	ΔE (kcal/mol)
1	C2-C3-C4-C5 61°; C3-C4-C5-C6 115°; C3-C4-O8-C9 160°; C4-O8-C9-C10 171°	0.00
2	C2-C3-C4-C5 175°; C3-C4-C5-C6 -112°; C3-C4-O8-C9 161°; C4-O8-C9-C10 2°	0.17
3	C2-C3-C4-C5 66°; C3-C4-C5-C6 -116°; C3-C4-O8-C9 170°; C4-O8-C9-C10 -172°	0.35
4	C2-C3-C4-C5 75°; C3-C4-C5-C6 -10°; C3-C4-O8-C9 79°; C4-O8-C9-C10 0°	0.43
5	C2-C3-C4-C5 -56°; C3-C4-C5-C6 -117°; C3-C4-O8-C9 79°; C4-O8-C9-C10 2°	0.75

C#CC[C@@H](/C=C\Br)OC=C:

conformer	shape	ΔE (kcal/mol)
1	C2-C3-C4-C5 65°; C3-C4-C5-C6 -108°; C3-C4-O8-C9 164°; C4-O8-C9-C10 0°	0.00
2	C2-C3-C4-C5 -56°; C3-C4-C5-C6 -100°; C3-C4-O8-C9 164°; C4-O8-C9-C10 0°	0.29
3	C2-C3-C4-C5 177°; C3-C4-C5-C6 -97°; C3-C4-O8-C9 163°; C4-O8-C9-C10 1°	0.37
4	C2-C3-C4-C5 69°; C3-C4-C5-C6 -110°; C3-C4-O8-C9 81°; C4-O8-C9-C10 0°	1.24
5	C2-C3-C4-C5 64°; C3-C4-C5-C6 -122°; C3-C4-O8-C9 169°; C4-O8-C9-C10 172°	1.48